A relaxed molecule, calculated positions (Å). Atoms in no particular order

atom x y z
H1 2.263 1.724 0.813
O2 3.701 -0.385 2.467
C3 -0.478 0.416 -1.622
H4 1.226 -0.102 3.755
C5 2.704 0.282 2.312
H6 -3.216 -1.480 -1.030
C7 -1.691 0.135 0.562
H8 3.773 2.019 1.716
H9 -2.620 -0.313 0.921
H10 -0.404 -1.505 1.324
H11 0.202 1.086 -1.111
H12 -1.047 -0.928 -4.681
H13 2.163 2.349 2.437
C14 -1.180 -0.717 -3.630
H15 -1.738 1.208 0.739
C16 -0.305 0.144 -2.973
C17 2.742 1.690 1.792
C18 1.348 -0.300 2.686
H19 -2.910 -1.970 -3.430
C20 -2.225 -1.302 -2.927
N21 0.255 0.340 1.984
H22 0.511 0.603 -3.514
C23 -1.529 -0.164 -0.909
C24 -0.541 -0.417 1.348
C25 -2.397 -1.027 -1.573
H26 1.393 -1.384 2.543

SMILES: CC(=O)C/N=C/Cc1ccccc1